Bond strengths (computed, gas phase, 298.15 K, machine-learned potential, ±0.02 eV):

NCOC(=O)NCO:

bond,radicals formed,bond dissociation enthalpy (eV)
N-H,NCOC(=O)[N]CO + hydrogen atom ([H]),4.721
O-H,NCOC(=O)NC[O] + hydrogen atom ([H]),4.646
N-H,[NH]COC(=O)NCO + hydrogen atom ([H]),4.475
C-N,NCO[C]=O + [NH]CO,4.409
C-O,NC[O] + O=[C]NCO,4.345
C-H,NCOC(=O)N[CH]O + hydrogen atom ([H]),4.255
C-H,N[CH]OC(=O)NCO + hydrogen atom ([H]),4.219
C-N,[NH]C(=O)OCN + [CH2]O,4.211
C-O,[CH2]NC(=O)OCN + hydroxyl radical ([OH]),3.972
C-N,amino radical ([NH2]) + [CH2]OC(=O)NCO,3.936
C-O,[CH2]N + [O]C(=O)NCO,3.846

NCOC(=O)NCS:

bond,radicals formed,bond dissociation enthalpy (eV)
N-H,NCOC(=O)[N]CS + hydrogen atom ([H]),4.678
N-H,[NH]COC(=O)NCS + hydrogen atom ([H]),4.476
C-N,NCO[C]=O + [NH]CS,4.353
C-O,NC[O] + O=[C]NCS,4.332
C-H,N[CH]OC(=O)NCS + hydrogen atom ([H]),4.219
C-H,NCOC(=O)N[CH]S + hydrogen atom ([H]),4.008
C-N,amino radical ([NH2]) + [CH2]OC(=O)NCS,3.935
C-N,[NH]C(=O)OCN + [CH2]S,3.876
C-O,[CH2]N + [O]C(=O)NCS,3.841
S-H,NCOC(=O)NC[S] + hydrogen atom ([H]),3.817
C-S,[CH2]NC(=O)OCN + sulfanyl radical ([SH]),2.931

O=C(NCBr)OCF:

bond,radicals formed,bond dissociation enthalpy (eV)
C-F,[CH2]OC(=O)NCBr + fluorine atom ([F]),5.014
N-H,O=C([N]CBr)OCF + hydrogen atom ([H]),4.802
C-N,O=[C]OCF + [NH]CBr,4.442
C-H,O=C(NCBr)O[CH]F + hydrogen atom ([H]),4.437
C-N,[NH]C(=O)OCF + [CH2]Br,4.224
C-H,O=C(N[CH]Br)OCF + hydrogen atom ([H]),4.199
C-O,O=[C]NCBr + [O]CF,4.171
C-O,[O]C(=O)NCBr + [CH2]F,4.163
C-Br,[CH2]NC(=O)OCF + bromine atom ([Br]),2.816

O=C(NCBr)OCO:

bond,radicals formed,bond dissociation enthalpy (eV)
N-H,O=C([N]CBr)OCO + hydrogen atom ([H]),4.788
O-H,[O]COC(=O)NCBr + hydrogen atom ([H]),4.666
C-N,O=[C]OCO + [NH]CBr,4.482
C-O,[CH2]OC(=O)NCBr + hydroxyl radical ([OH]),4.400
C-O,O=[C]NCBr + [O]CO,4.373
C-H,O=C(NCBr)O[CH]O + hydrogen atom ([H]),4.274
C-N,[NH]C(=O)OCO + [CH2]Br,4.225
C-H,O=C(N[CH]Br)OCO + hydrogen atom ([H]),4.195
C-O,[O]C(=O)NCBr + [CH2]O,4.133
C-Br,[CH2]NC(=O)OCO + bromine atom ([Br]),2.819